Calculated enthalpies of homolysis (isolated molecules, 298.15 K, ±2 kJ/mol)

C#CC1CC(=O)N(C(F)(F)F)C1

bond,radicals formed,enthalpy of homolysis (kJ/mol)
C-H,[C]#CC1CC(=O)N(C(F)(F)F)C1 + [H] (hydrogen atom),560.1
C-F,C#CC1CC(=O)N([C](F)F)C1 + [F] (fluorine atom),523.8
C-C,[C]#C + O=C1C[CH]CN1C(F)(F)F,511.2
C-N,C#CC1C[N]C(=O)C1 + F[C](F)F,423.0
C-H,C#CC1[CH]N(C(F)(F)F)C(=O)C1 + [H] (hydrogen atom),404.4
C-H,C#CC1[CH]C(=O)N(C(F)(F)F)C1 + [H] (hydrogen atom),404.1
C-H,C#C[C]1CC(=O)N(C(F)(F)F)C1 + [H] (hydrogen atom),363.8

CC(=O)Nc1ccc2ccc(N(C)C)nc2c1

bond,radicals formed,enthalpy of homolysis (kJ/mol)
C-H,CC(=O)Nc1[c]c2nc(N(C)C)ccc2cc1 + [H] (hydrogen atom),481.8
C-H,CC(=O)Nc1[c]cc2ccc(N(C)C)nc2c1 + [H] (hydrogen atom),475.5
C-H,CC(=O)Nc1c[c]c2ccc(N(C)C)nc2c1 + [H] (hydrogen atom),471.1
C-H,CC(=O)Nc1ccc2[c]cc(N(C)C)nc2c1 + [H] (hydrogen atom),469.8
C-H,CC(=O)Nc1ccc2c[c]c(N(C)C)nc2c1 + [H] (hydrogen atom),463.0
C-N,CC([NH])=O + CN(C)c1ccc2cc[c]cc2n1,459.4
C-H,[CH2]C(=O)Nc1ccc2ccc(N(C)C)nc2c1 + [H] (hydrogen atom),409.5
C-N,CC(=O)Nc1ccc2cc[c]nc2c1 + C[N]C,401.0
N-H,CC(=O)[N]c1ccc2ccc(N(C)C)nc2c1 + [H] (hydrogen atom),400.3
C-H,[CH2]N(C)c1ccc2ccc(NC(C)=O)cc2n1 + [H] (hydrogen atom),378.0
C-C,[CH3] (methyl radical) + CN(C)c1ccc2ccc(N[C]=O)cc2n1,366.5
C-N,C[C]=O (acetyl radical) + CN(C)c1ccc2ccc([NH])cc2n1,344.3
C-N,C[N]c1ccc2ccc(NC(C)=O)cc2n1 + [CH3] (methyl radical),311.7